A distorted molecule: calculated positions (Å) and forces (eV/Å, ±0.009); atoms in the order of the SMILES, hydrogens last

C/C(=C\C=O)[N+](=O)[O-]:

Energy above the relaxed shape: 5.216 eV

atom x y z Fx Fy Fz
C1 1.516 -0.004 0.749 -3.837 2.591 -2.634
C2 -0.109 0.413 0.183 3.371 -2.983 0.927
C3 -0.888 -0.265 -0.840 -1.484 11.191 10.896
C4 -0.362 -1.183 -1.476 -7.918 -4.958 -12.001
O5 -0.954 -1.559 -2.624 1.154 0.429 3.319
N6 -0.761 1.387 1.244 8.824 -2.891 -2.869
O7 -0.014 1.936 2.020 -0.486 0.236 0.961
O8 -1.828 1.528 0.934 -9.585 2.632 -0.121
H9 1.875 -0.687 0.012 0.442 -0.502 -0.182
H10 2.041 0.992 0.678 -0.392 -1.435 0.843
H11 1.211 -0.458 1.664 0.780 0.046 0.889
H12 -1.766 0.319 -0.824 -1.693 -0.665 -1.188
H13 0.491 -1.459 -1.497 10.825 -3.690 1.160